Heats of reaction, calculated (isolated molecules, 298.15 K, ±0.5 kcal/mol)

reaction: type | heat of reaction (kcal/mol) | ΔG (kcal/mol)
- CCC=NCBr + N → CCC=NCN + Br: exchange of bromine for amino | 1.8 | 2.3
- CCC=NCBr + Cl → CCC=NCCl + Br: exchange of bromine for chlorine | 2.1 | 2.1
- CCC=NCBr + ClCl → CCC=NC(Cl)Br + Cl: chlorination of a saturated carbon | -28.2 | -27.4
- CCC=NCBr + C → CC + CC=NCBr: exchange of groups with methane | 2.7 | 1.8